## Geometry, computed (gas phase, Å, at the energy minimum)

30
C13H15NO
H 0.343 -0.217 3.128
H 0.539 -2.676 -1.421
C -0.566 1.710 3.357
C -0.900 1.716 0.669
H -1.794 3.629 1.058
C -0.447 -2.246 -1.275
H -0.449 1.726 4.433
C 0.238 -0.571 0.446
O -1.344 -3.096 -0.557
H -0.466 0.054 -2.942
C -0.282 0.605 1.237
H 1.567 1.313 -2.770
C 0.094 0.040 -2.013
C 1.752 -0.434 0.222
H -2.448 -2.288 -2.185
H 0.062 -1.460 1.057
C -0.120 0.620 2.622
C -1.313 2.760 1.490
H -1.406 -3.749 -2.581
N -1.158 2.779 2.815
H 3.134 0.724 -0.959
H 2.257 -0.331 1.182
C 2.079 0.746 -0.684
H -1.057 1.784 -0.398
C 1.233 0.729 -1.922
H 1.923 1.688 -0.149
C -1.572 -2.882 -1.955
H -1.538 -0.532 -0.769
H 2.121 -1.353 -0.241
C -0.481 -0.787 -0.895

Structure: C1=C[C@@H]([C@@H]2CO2)[C@H](c2ccncc2)CC1

30
C13H15NO
C -1.267 -2.922 1.095
H 1.892 0.047 0.001
H -1.777 1.031 -0.881
H -3.075 0.681 1.231
C 1.317 2.101 -2.036
C -2.079 1.101 1.285
H 1.373 0.641 -3.586
N -0.847 -3.059 2.354
H 0.492 1.613 1.082
C 0.694 2.379 -0.889
H -2.054 -3.596 0.781
H 1.654 2.917 -2.663
C 1.583 0.704 -2.517
O -1.942 2.407 0.710
H 0.470 -2.358 3.768
H 2.648 0.478 -2.405
C 0.699 -1.270 1.930
C -1.310 1.300 0.061
C 0.129 -2.236 2.748
H 1.490 -0.637 2.314
C 0.199 1.328 0.067
C 0.831 -0.042 -0.256
H 1.108 -1.332 -1.966
H -0.283 -0.269 -2.095
H -1.153 -1.940 -0.803
C -0.757 -1.985 0.202
C 0.253 -1.124 0.618
H -1.548 0.954 2.217
C 0.753 -0.322 -1.755
H 0.506 3.409 -0.612

Structure: C1=C[C@@H]([C@H]2CO2)[C@@H](c2ccncc2)CC1

30
C13H15NO
O -2.975 -0.371 -1.443
H 0.573 -2.027 1.128
C -1.790 -0.942 -2.010
H 0.432 1.493 -0.318
H -1.475 -1.878 -1.565
C -1.506 2.089 1.913
C 1.132 -1.793 0.231
H -3.110 1.229 0.870
H -1.620 1.226 -1.724
C 0.266 0.587 0.275
C 1.846 -0.315 -1.481
C -2.040 1.235 1.038
H 0.424 0.041 2.350
C 2.586 -1.367 -2.011
H -1.401 -0.750 0.600
C 0.679 0.894 1.716
C 1.091 -0.517 -0.330
H 1.761 1.025 1.771
H 1.940 -3.774 0.055
H 0.105 2.240 3.301
H -2.153 2.783 2.436
N 2.624 -2.590 -1.480
H -1.726 -0.881 -3.088
H 3.174 -1.220 -2.907
C -1.724 0.275 -1.207
C -0.039 2.137 2.224
H 1.860 0.652 -1.966
C 1.901 -2.779 -0.371
H 0.400 3.033 1.774
C -1.235 0.264 0.218

Structure: C1=C[C@@H]([C@H]2CO2)[C@H](c2ccncc2)CC1